## Computed enthalpies of homolysis (gas phase, 298.15 K, from a machine-learned potential, ±2 kJ/mol)

### O=C(O)c1cc(Cc2ccccc2)[nH]n1

{"bond": "C-H", "radicals_formed": "O=C(O)c1cc([CH]c2ccccc2)[nH]n1 + [H]", "enthalpy_of_homolysis_kj_per_mol": 347.9}
{"bond": "C-C", "radicals_formed": "[CH2]c1cc(C(=O)O)n[nH]1 + [c]1ccccc1", "enthalpy_of_homolysis_kj_per_mol": 388.3}
{"bond": "C-C", "radicals_formed": "O=C(O)c1c[c][nH]n1 + [CH2]c1ccccc1", "enthalpy_of_homolysis_kj_per_mol": 420.4}
{"bond": "N-H", "radicals_formed": "O=C(O)C1=N[N]C(Cc2ccccc2)=C1 + [H]", "enthalpy_of_homolysis_kj_per_mol": 450.5}
{"bond": "C-O", "radicals_formed": "O=[C]c1cc(Cc2ccccc2)[nH]n1 + [OH]", "enthalpy_of_homolysis_kj_per_mol": 459.6}
{"bond": "O-H", "radicals_formed": "[O]C(=O)c1cc(Cc2ccccc2)[nH]n1 + [H]", "enthalpy_of_homolysis_kj_per_mol": 463.2}
{"bond": "C-C", "radicals_formed": "O=[C]O + [c]1cc(Cc2ccccc2)[nH]n1", "enthalpy_of_homolysis_kj_per_mol": 465.2}
{"bond": "C-H", "radicals_formed": "O=C(O)c1cc(Cc2[c]cccc2)[nH]n1 + [H]", "enthalpy_of_homolysis_kj_per_mol": 471.9}
{"bond": "C-H", "radicals_formed": "O=C(O)c1cc(Cc2c[c]ccc2)[nH]n1 + [H]", "enthalpy_of_homolysis_kj_per_mol": 472.7}
{"bond": "C-H", "radicals_formed": "O=C(O)c1cc(Cc2cc[c]cc2)[nH]n1 + [H]", "enthalpy_of_homolysis_kj_per_mol": 473.7}
{"bond": "C-H", "radicals_formed": "O=C(O)c1[c]c(Cc2ccccc2)[nH]n1 + [H]", "enthalpy_of_homolysis_kj_per_mol": 512.1}

### O=C(O)c1cc(Cl)n[nH]1

{"bond": "C-Cl", "radicals_formed": "O=C(O)c1c[c]n[nH]1 + [Cl]", "enthalpy_of_homolysis_kj_per_mol": 417.1}
{"bond": "N-H", "radicals_formed": "O=C(O)C1=CC(Cl)=N[N]1 + [H]", "enthalpy_of_homolysis_kj_per_mol": 455.5}
{"bond": "C-O", "radicals_formed": "O=[C]c1cc(Cl)n[nH]1 + [OH]", "enthalpy_of_homolysis_kj_per_mol": 464.3}
{"bond": "O-H", "radicals_formed": "[O]C(=O)c1cc(Cl)n[nH]1 + [H]", "enthalpy_of_homolysis_kj_per_mol": 471.5}
{"bond": "C-C", "radicals_formed": "O=[C]O + Clc1c[c][nH]n1", "enthalpy_of_homolysis_kj_per_mol": 474.1}
{"bond": "C-H", "radicals_formed": "O=C(O)c1[c]c(Cl)n[nH]1 + [H]", "enthalpy_of_homolysis_kj_per_mol": 514.1}